# Heats of reaction (computed, gas phase, 298.15 K, machine-learned potential, ±0.7 kcal/mol)

reaction: type; reaction enthalpy (kcal/mol)
C#CC1CC(S)CCC1=O + [H][H] = C=CC1CC(S)CCC1=O: hydrogenation of the C#C bond to C=C; -40.6
C#CC1CC(S)CCC1=O + CN = C#CC1CC(S)CCC1=NC + O: imine formation with methylamine; 0.9
C#CC1CC(S)CCC1=O + ClCl = C#CC1CC(S)(Cl)CCC1=O + Cl: chlorination of a saturated carbon; -28.8
C#CC1CC(S)CCC1=O + C = C#C + CC1CC(S)CCC1=O: exchange of groups with methane; 4.8
C#CC1CC(S)CCC1=O + C#N = C#CC1CC(S)CCC1(O)C#N: addition of hydrogen cyanide to the carbonyl group; -14.4
C#CC1CC(S)CCC1=O + CO = C#CC1CC(S)CCC1(O)OC: addition of methanol to the carbonyl group; -12.6
C#CC1CC(S)CCC1=O + NO = C#CC1CC(S)CCC1=NO + O: oxime formation; -11.7
C#CC1CC(S)CCC1=O + ClCl = C#CC1(Cl)CC(S)CCC1=O + Cl: chlorination of a saturated carbon; -25.6